**Reaction enthalpies from bond strengths, calculated (isolated molecules, 298.15 K, bond dissociation enthalpies in kcal/mol, machine-learned potential, ±0.6 kcal/mol)**

C=CCOCC=Cc1ccc(C#N)cc1 + F → N#Cc1ccc(C=CCF)cc1 + C=CCO
Broken: C-O in C=CCOCC=Cc1ccc(C#N)cc1 65.9, F-H in F 136.3
Formed: C-F in N#Cc1ccc(C=CCF)cc1 92.1, O-H in C=CCO 105.6
ΔH = 202.2 - 197.7 = 4.5 kcal/mol